Calculated geometry (gas phase, Å, at the energy minimum):

**CC(=O)Oc1ccc(CN)[nH]1, C7H10N2O2**

Rotational constants (GHz): 2.186, 0.675, 0.527

21
C7H10N2O2
H -0.98 2.77 -2.93
H -0.85 -3.78 2.09
H 0.84 1.32 -2.92
N -0.76 2.31 -2.06
H -1.75 -2.61 3.04
H 2.86 1.79 -0.00
C 0.57 -0.43 0.73
H -2.56 -3.47 1.71
C -1.63 -3.03 2.04
C 2.00 1.14 0.06
O -1.88 -1.57 0.14
H 1.35 2.77 -2.06
H -0.84 -0.03 -0.78
C 0.94 1.14 -0.80
C 0.65 1.93 -2.03
C 1.78 0.14 1.05
N 0.07 0.16 -0.38
O -0.03 -1.43 1.44
C -1.23 -1.94 1.09
H -0.96 2.96 -1.32
H 2.40 -0.13 1.88

**CC(=O)Oc1ccc(S)[nH]1, C6H7NO2S**

Rotational constants (GHz): 2.795, 0.617, 0.509

17
C6H7NO2S
C -0.98 2.02 -2.48
H -0.27 2.84 -2.35
C 1.57 -1.66 1.33
O -1.90 1.00 -0.51
C 1.72 -0.90 0.14
H -1.98 2.41 -2.64
H 2.58 -0.83 -0.50
S -0.53 -2.13 3.18
O 0.24 0.58 -1.10
C -0.97 1.16 -1.26
C 0.52 -0.26 -0.06
H -0.65 1.45 -3.34
C 0.30 -1.44 1.81
H 2.30 -2.29 1.79
H -0.31 -1.14 4.05
N -0.34 -0.58 0.94
H -1.29 -0.25 1.00

**CC(=O)c1ccc(-c2ccccc2)[nH]1, C12H11NO**

Rotational constants (GHz): 2.098, 0.337, 0.295

25
C12H11NO
H 0.72 -2.71 -1.11
H 1.70 4.47 -0.71
C -0.66 -1.40 -0.11
N 0.09 0.89 0.48
C -1.87 -1.33 0.57
H -2.81 -4.58 0.42
C 0.17 -0.21 -0.32
H 1.96 5.01 0.96
C -2.64 -2.47 0.76
H -3.59 -2.39 1.28
C 1.11 0.07 -1.30
H -0.66 -4.72 -0.79
C 1.60 1.37 -1.06
C -2.21 -3.69 0.27
H -0.46 0.99 1.32
H 2.34 1.90 -1.64
C -1.00 -3.77 -0.41
C 1.99 4.16 0.30
C 1.04 3.11 0.80
C -0.23 -2.64 -0.60
H -2.24 -0.37 0.92
O 0.34 3.28 1.79
C 0.95 1.85 0.06
H 3.00 3.76 0.24
H 1.38 -0.58 -2.11

**CC(=O)c1ccc(C(=O)O)[nH]1, C7H7NO3**

Rotational constants (GHz): 2.892, 0.623, 0.514

18
C7H7NO3
C 1.15 -0.25 -1.21
H -1.89 0.14 -0.29
O -1.74 0.43 2.22
H 1.01 -0.61 3.21
O -0.10 -0.44 -3.83
C 1.26 -0.09 0.19
H 1.95 -0.40 -1.92
C 0.46 0.33 3.16
C -0.20 -0.16 -1.52
H -0.68 -0.48 -4.61
O -2.12 -0.15 -2.87
H 1.18 1.13 3.00
N -0.89 0.04 -0.36
C -0.54 0.29 2.04
H -0.06 0.49 4.10
C -0.03 0.09 0.68
C -0.92 -0.25 -2.78
H 2.16 -0.10 0.77

**CC(=O)c1ccc(C(N)=O)[nH]1, C7H8N2O2**

Rotational constants (GHz): 2.841, 0.630, 0.517

19
C7H8N2O2
H 0.26 2.07 -1.10
N -2.90 -2.15 -0.93
C -1.08 0.29 -1.03
C -0.99 -0.86 -0.25
O 2.41 0.00 1.85
C -1.82 -2.07 -0.12
H -3.18 -1.38 -1.50
C 0.02 1.10 -0.69
H 0.41 -1.44 1.20
O -1.51 -2.95 0.67
C 2.61 2.09 0.71
H 3.47 2.22 1.36
H -3.51 -2.93 -0.82
N 0.11 -0.75 0.54
C 1.96 0.77 1.03
H 2.93 2.12 -0.33
H -1.84 0.51 -1.76
C 0.74 0.43 0.29
H 1.91 2.91 0.87